## Computed geometry (gas phase, Å, at the energy minimum)

22
C8H13Cl
H 0.8571 -0.2868 -2.1987
H -2.8080 -0.9493 1.0511
H 0.7472 0.6060 1.5174
C 1.9426 1.9762 -0.2140
H -0.9370 -2.8396 1.0028
C 1.0280 1.0524 -0.5214
Cl -1.5171 -2.1553 -1.1495
H 1.0739 -1.6247 1.3314
H 1.2366 1.3848 -2.6275
C -1.1973 0.4976 0.6184
C -0.8966 -1.8686 0.5204
H 2.4481 2.5455 -0.9817
H 1.0446 -1.5791 -0.4199
H -0.3957 0.9276 -2.1338
H -1.5340 -0.8493 2.2741
C 0.5075 -1.2658 0.4716
H 2.2047 2.1837 0.8148
H -1.6010 0.6403 -0.3834
C -1.7411 -0.8027 1.2013
C 0.3290 0.2768 0.5647
C 0.6648 0.7569 -1.9481
H -1.4565 1.3734 1.2100
SMILES: C=C(C)[C@H]1CC[C@@H](Cl)C1

24
C8H15N
H -0.0701 1.0685 3.5428
H 1.0206 1.4772 -2.4247
H -1.9550 -1.2938 1.9052
C -0.9867 -1.1854 2.3964
H 0.7753 1.7901 2.0708
H 2.0198 0.8067 -0.0585
C 0.1917 0.9870 2.4964
C 0.7476 0.5967 -1.8337
N 1.4756 -0.6068 -2.2432
C -0.1922 -0.0712 1.7781
H 2.4736 -0.4583 -2.1626
H -1.2872 1.2695 -1.9979
H -0.4640 -2.1367 2.2792
H 0.5747 1.8228 -0.0884
C -0.7550 0.3223 -1.9080
H 0.6910 -1.1948 0.2307
H -1.3969 -1.4164 -0.7318
C 0.9676 0.8360 -0.3446
H 1.2886 -0.8128 -3.2159
H -1.1565 -1.0117 3.4570
C 0.1364 -0.2578 0.3237
C -1.1205 -0.3751 -0.5798
H -1.0084 -0.2773 -2.7821
H -1.9699 0.1212 -0.1092
SMILES: C=C(C)[C@H]1CC[C@H](N)C1

24
C8H15N
C 1.2744 0.4826 0.0091
H -0.7749 -0.9404 -1.1814
H -1.8265 1.1948 -3.1137
H -0.8633 -2.8442 2.1287
H 1.7121 -0.6101 2.5324
H 1.4411 0.3029 -2.1547
N -0.8226 1.1208 -3.0113
C -0.1472 0.1811 0.5571
H 0.3554 0.2006 3.2930
H -0.7846 2.0964 -1.1973
C 1.0649 1.0196 -1.4215
H 1.8040 1.1908 0.6439
H 1.5728 1.9631 -1.6091
H -1.4853 -2.2258 0.5048
H 0.5565 -1.5462 3.4870
C -0.1735 -0.9402 1.5564
H -0.4977 1.0825 1.0748
H 1.8610 -0.4368 -0.0058
H -2.0583 0.0895 -0.5257
C -0.9850 0.0233 -0.7055
C -0.8788 -2.0605 1.3833
C -0.4501 1.1383 -1.6053
C 0.6568 -0.7191 2.7875
H -0.5514 0.2371 -3.4266
SMILES: C=C(C)[C@H]1CC[C@@H](N)C1

26
C9H13F3O
F -2.6105 3.5634 -0.2258
C -1.2168 0.4606 -1.0517
H 2.4356 0.0104 2.4065
C 1.0798 -1.3024 1.3903
H 0.1465 0.1556 -2.7015
C 0.4156 -0.2729 0.5217
C 0.1437 0.6544 -1.7337
H -1.7559 -0.6220 0.7563
F -1.9677 2.8713 -2.1658
H 2.0357 0.6963 -0.6117
H 2.8483 -1.7041 2.5450
H 1.0146 -3.1717 2.3541
C 1.1868 0.0368 -0.7777
F -3.6262 1.9264 -1.1908
H 0.3178 1.7118 -1.9142
C -0.9774 -0.6075 -0.0030
H -2.0205 0.2155 -1.7422
C 0.5008 -2.4576 1.7253
H 0.3433 0.6562 1.0981
H -0.4921 -2.7209 1.3913
H 3.1467 -0.8287 1.0399
O -1.5920 1.6661 -0.3274
H -0.9556 -1.5788 -0.5040
C -2.4269 2.4832 -0.9660
H 1.5721 -0.8984 -1.1883
C 2.4543 -0.9429 1.8752
SMILES: C=C(C)[C@H]1CC[C@H](OC(F)(F)F)C1

23
C8H14S
H 2.9788 -0.6544 0.8596
C -2.5651 0.2629 -0.7153
C -1.7512 -2.0278 -0.2470
H -1.0220 -2.7377 0.1152
C 0.8159 -1.0406 0.8132
C -0.2712 -0.0957 0.3111
H 1.8192 3.3831 -0.2488
C -1.5351 -0.7105 -0.2182
H 0.6426 0.1215 -1.6208
C 2.0350 -0.1286 0.9879
H -2.7911 1.0072 0.0506
H 1.0167 -1.7936 0.0477
H 2.6678 0.9902 -0.7919
H 2.0396 0.2969 1.9930
H -0.5436 0.5823 1.1303
H -0.0029 1.6523 -1.0171
H -2.2001 0.8063 -1.5881
C 0.5001 0.7330 -0.7247
H -3.4879 -0.2433 -0.9898
C 1.8609 0.9972 -0.0638
S 1.9266 2.5859 0.8211
H -2.6788 -2.4261 -0.6351
H 0.5460 -1.5604 1.7311
SMILES: C=C(C)[C@H]1CC[C@H](S)C1

23
C8H14S
S -1.4839 0.5796 3.3707
C 0.8321 0.6146 1.9002
H 1.1842 1.4618 -0.0764
C -0.4819 -0.1685 2.0603
H -1.8967 -0.8742 0.5417
C -1.0945 -0.1476 0.6665
H -1.4971 0.8487 0.4691
H 0.6699 1.6612 2.1611
H 0.9484 -0.3665 -3.5944
H 2.2053 0.0744 0.2653
H -0.2622 -1.1973 2.3465
H 1.9790 0.1871 -2.2705
C -1.2012 0.2051 -2.2514
H -2.5033 -0.2851 3.3142
H 0.4190 -1.4573 -0.0746
C -0.0557 -0.2019 -1.7001
C 1.2069 0.4841 0.4066
H 1.6029 0.2319 2.5658
C 0.1160 -0.4132 -0.2226
C 1.1604 -0.4844 -2.5341
H 1.5156 -1.5025 -2.3628
H -1.2799 0.3462 -3.3208
H -2.0833 0.4037 -1.6603
SMILES: C=C(C)[C@H]1CC[C@@H](S)C1